Reaction enthalpies from bond strengths (computed, isolated molecules, 298.15 K, bond dissociation enthalpies in kJ/mol, ±3 kJ/mol)

CS(=O)(=O)CC=Cc1cccc(F)c1 + chloromethane (CCl) → CC=CCS(C)(=O)=O + Fc1cccc(Cl)c1; broken C-C in CS(=O)(=O)CC=Cc1cccc(F)c1 491.0, C-Cl in chloromethane (CCl) 349.7; formed C-C in CC=CCS(C)(=O)=O 429.0, C-Cl in Fc1cccc(Cl)c1 403.5; ΔH 840.7 - 832.5 = 8.2 kJ/mol